Electron affinities of radicals (calculated, isolated molecules, 298.15 K, ±0.5 kcal/mol)

| radical | anion | electron affinity (kcal/mol) |
| --- | --- | --- |
| CC(C)[CH]C(=O)NCCO | CC(C)[CH-]C(=O)NCCO | 39.9 |
| CSCC#C[CH]C(N)=O | CSCC#C[CH-]C(N)=O | 47.0 |
| CC(C)CC(=O)NCC[O] | CC(C)CC(=O)NCC[O-] | 57.7 |
| CC(C)CC(=O)[N]CCO | CC(C)CC(=O)[N-]CCO | 71.5 |
| [O]c1cnccc1NC(=O)c1nnno1 | O=C(Nc1ccncc1[O-])c1nnno1 | 74.3 |
| CSCC#CCC([NH])=O | CSCC#CCC([NH-])=O | 74.6 |
| O=C([N]c1ccncc1O)c1nnno1 | O=C([N-]c1ccncc1O)c1nnno1 | 95.5 |